A relaxed molecule: calculated positions (Å); atoms in the order of the SMILES, hydrogens last

{"atoms": ["N", "C", "C", "C", "C", "C", "C", "C", "C", "C", "C", "C", "C", "C", "N", "N", "C", "C", "H", "H", "H", "H", "H", "H", "H", "H", "H", "H", "H", "H", "H"],
 "positions": [[-4.964, -3.476, -1.261], [-3.775, -2.791, -1.014], [-2.557, -3.283, -1.487], [-1.371, -2.629, -1.191], [-1.361, -1.471, -0.409], [-0.118, -0.771, -0.092], [0.157, 0.566, 0.103], [1.542, 0.627, 0.384], [2.363, 1.811, 0.665], [3.701, 1.671, 1.042], [4.475, 2.792, 1.313], [3.928, 4.067, 1.211], [2.598, 4.214, 0.834], [1.822, 3.093, 0.563], [2.085, -0.591, 0.369], [1.065, -1.412, 0.071], [-2.582, -0.986, 0.062], [-3.771, -1.632, -0.234], [-5.791, -2.904, -1.22], [-4.953, -4.051, -2.087], [-2.543, -4.176, -2.099], [-0.445, -3.01, -1.603], [-0.545, 1.378, 0.024], [4.12, 0.679, 1.121], [5.509, 2.67, 1.606], [4.532, 4.938, 1.423], [2.164, 5.2, 0.75], [0.79, 3.219, 0.266], [1.223, -2.403, 0.067], [-2.597, -0.099, 0.68], [-4.706, -1.244, 0.148]]}

Bonds of each atom but hydrogen, with their lengths:
N1: C2 1.394, H19 1.006, H20 1.006
C2: N1 1.394, C3 1.396, C18 1.397
C3: C2 1.396, C4 1.386, H21 1.083
C4: C3 1.386, C5 1.397, H22 1.083
C5: C4 1.397, C6 1.461, C17 1.396
C6: C5 1.461, C7 1.379, N16 1.355
C7: C6 1.379, C8 1.415, H23 1.076
C8: C7 1.415, C9 1.468, N15 1.334
C9: C8 1.468, C10 1.397, C14 1.395
C10: C9 1.397, C11 1.389, H24 1.080
C11: C10 1.389, C12 1.391, H25 1.082
C12: C11 1.391, C13 1.390, H26 1.081
C13: C12 1.390, C14 1.390, H27 1.081
C14: C9 1.395, C13 1.390, H28 1.081
N15: C8 1.334, N16 1.343
N16: C6 1.355, N15 1.343, H29 1.004
C17: C5 1.396, C18 1.385, H30 1.081
C18: C2 1.397, C17 1.385, H31 1.082

Aromatic bonds: C2:C3, C2:C18, C3:C4, C4:C5, C5:C17, C6:C7, C6:N16, C7:C8, C8:N15, C9:C10, C9:C14, C10:C11, C11:C12, C12:C13, C13:C14, N15:N16, C17:C18

SMILES: Nc1ccc(-c2cc(-c3ccccc3)n[nH]2)cc1